Molecules relaxed and distorted: calculated positions (Å); atoms in the order of the SMILES, hydrogens last

# O=C/C=C/[C@H](C=O)[N+](=O)[O-]

35.8 kcal/mol higher:
{"atoms": ["O", "C", "C", "C", "C", "C", "O", "N", "O", "O", "H", "H", "H", "H", "H"],
 "positions": [[-0.036, -1.721, -3.532], [-0.441, -1.404, -2.423], [0.276, -0.51, -1.432], [-0.249, -0.302, -0.377], [0.488, 0.58, 0.727], [0.56, -0.165, 2.022], [0.669, -1.42, 2.139], [-0.449, 1.765, 1.088], [-1.523, 1.517, 1.596], [0.106, 2.853, 0.834], [-1.45, -1.805, -2.165], [1.189, -0.14, -1.869], [-1.294, -0.7, 0.009], [1.407, 0.918, 0.387], [0.73, 0.441, 2.937]]}

Relaxed:
{"atoms": ["O", "C", "C", "C", "C", "C", "O", "N", "O", "O", "H", "H", "H", "H", "H"],
 "positions": [[0.009, -1.642, -3.556], [-0.431, -1.386, -2.459], [0.274, -0.536, -1.485], [-0.267, -0.287, -0.292], [0.406, 0.547, 0.743], [0.591, -0.199, 2.067], [0.649, -1.395, 2.119], [-0.426, 1.761, 1.056], [-1.534, 1.539, 1.519], [0.064, 2.856, 0.852], [-1.404, -1.783, -2.124], [1.236, -0.137, -1.785], [-1.229, -0.705, -0.021], [1.367, 0.926, 0.404], [0.696, 0.439, 2.96]]}

# [N-]=[N+]=NCCCO

12.0 kcal/mol higher:
{"atoms": ["N", "N", "N", "C", "C", "C", "O", "H", "H", "H", "H", "H", "H", "H"],
 "positions": [[-1.802, 1.349, -2.924], [-1.171, 0.746, -2.144], [-0.577, 0.112, -1.323], [-0.954, 0.349, 0.145], [-0.122, -0.499, 1.043], [1.403, -0.267, 0.864], [1.88, -0.88, -0.314], [-2.047, 0.142, 0.231], [-0.844, 1.416, 0.365], [-0.362, -0.259, 1.986], [-0.229, -1.524, 0.847], [1.987, -0.631, 1.629], [1.567, 0.8, 0.857], [1.365, -0.536, -1.06]]}

Relaxed:
{"atoms": ["N", "N", "N", "C", "C", "C", "O", "H", "H", "H", "H", "H", "H", "H"],
 "positions": [[-1.795, 1.277, -2.969], [-1.242, 0.738, -2.139], [-0.58, 0.099, -1.319], [-0.964, 0.349, 0.092], [-0.103, -0.507, 0.999], [1.39, -0.261, 0.831], [1.931, -0.879, -0.321], [-2.021, 0.117, 0.227], [-0.811, 1.408, 0.319], [-0.39, -0.283, 2.028], [-0.309, -1.563, 0.819], [1.928, -0.687, 1.676], [1.587, 0.817, 0.824], [1.381, -0.623, -1.067]]}